Calculated conformers (isolated molecules, atoms numbered as in the SMILES, hydrogens last, ±0.4 kJ/mol)

**NC(=O)c1coc(F)n1**

conformer: shape | energy above the lowest (kJ/mol)
1: H10-N1-C2-O3 -1°; N1-C2-C4-C5 -180° | 0.00
2: H10-N1-C2-O3 -9°; N1-C2-C4-C5 26° | 27.79

12
NC(=O)c1coc(F)n1 conformer 1, 0.00 kJ/mol
N -1.50 -1.60 0.06
C -0.17 -1.42 0.19
O 0.63 -2.31 0.41
C 0.26 -0.01 0.04
C 1.51 0.47 0.12
O 1.45 1.83 -0.09
C 0.14 2.05 -0.28
F -0.18 3.28 -0.51
N -0.64 1.04 -0.22
H -1.87 -2.53 0.13
H -2.11 -0.82 -0.13
H 2.48 0.04 0.30

12
NC(=O)c1coc(F)n1 conformer 2, 27.79 kJ/mol
N 1.40 0.05 -1.68
C 1.41 -0.01 -0.31
O 2.43 -0.11 0.34
C 0.06 -0.01 0.31
C -1.11 -0.42 -0.22
O -2.08 -0.29 0.74
C -1.39 0.20 1.78
F -2.10 0.43 2.84
N -0.14 0.40 1.63
H 2.30 0.13 -2.12
H 0.63 0.50 -2.14
H -1.41 -0.85 -1.16

**NC(=O)c1coc(N)n1**

1: H10-N1-C2-O3 179°; N1-C2-C4-C5 179°; O6-C7-N8-H13 29° | 0.00
2: H10-N1-C2-O3 10°; N1-C2-C4-C5 -25°; O6-C7-N8-H13 -164° | 26.52

14
NC(=O)c1coc(N)n1 conformer 1, 0.00 kJ/mol
N 0.16 -2.24 -1.29
C -0.90 -1.62 -0.73
O -2.04 -2.06 -0.73
C -0.56 -0.33 -0.10
C -1.40 0.52 0.53
O -0.65 1.60 0.96
C 0.60 1.31 0.56
N 1.55 2.26 0.80
N 0.74 0.19 -0.07
H 1.06 -1.81 -1.26
H 0.01 -3.11 -1.76
H -2.45 0.52 0.74
H 1.37 2.83 1.61
H 2.49 1.91 0.74

14
NC(=O)c1coc(N)n1 conformer 2, 26.52 kJ/mol
N -0.35 -1.58 -2.26
C 0.62 -0.87 -1.60
O 1.76 -0.77 -2.00
C 0.14 -0.16 -0.38
C -1.12 0.26 -0.10
O -1.08 0.92 1.10
C 0.22 0.84 1.47
N 0.54 1.35 2.69
N 1.00 0.23 0.64
H -0.03 -2.14 -3.02
H -1.13 -1.94 -1.73
H -2.06 0.24 -0.62
H 1.52 1.50 2.81
H -0.03 2.13 2.99

**NC(=O)c1coc(O)n1**

1: H10-N1-C2-O3 -179°; N1-C2-C4-C5 179°; O6-C7-O8-H13 -180° | 0.00
2: H10-N1-C2-O3 -1°; N1-C2-C4-C5 180°; O6-C7-O8-H13 0° | 6.90
3: H10-N1-C2-O3 -156°; N1-C2-C4-C5 24°; O6-C7-O8-H13 179° | 24.71

13
NC(=O)c1coc(O)n1 conformer 1, 0.00 kJ/mol
N -0.82 0.28 2.18
C -0.85 -0.73 1.28
O -1.38 -1.81 1.48
C -0.17 -0.41 0.01
C -0.03 -1.22 -1.06
O 0.66 -0.52 -2.02
C 0.89 0.66 -1.45
O 1.56 1.52 -2.20
N 0.44 0.82 -0.25
H -0.38 1.15 1.95
H -1.27 0.15 3.07
H -0.33 -2.22 -1.29
H 1.67 2.33 -1.69

13
NC(=O)c1coc(O)n1 conformer 2, 6.90 kJ/mol
N -1.39 0.55 1.94
C -0.53 -0.44 1.61
O -0.25 -1.39 2.33
C 0.06 -0.29 0.26
C 0.95 -1.10 -0.34
O 1.22 -0.57 -1.58
C 0.47 0.54 -1.62
O 0.53 1.27 -2.73
N -0.25 0.78 -0.58
H -1.84 0.51 2.83
H -1.57 1.28 1.29
H 1.45 -2.01 -0.07
H 1.14 0.86 -3.34

13
NC(=O)c1coc(O)n1 conformer 3, 24.71 kJ/mol
N -2.21 0.82 0.77
C -1.64 -0.00 -0.16
O -2.28 -0.64 -0.96
C -0.16 -0.11 -0.06
C 0.63 0.11 1.02
O 1.92 -0.16 0.65
C 1.81 -0.52 -0.63
O 2.96 -0.83 -1.22
N 0.63 -0.53 -1.13
H -1.66 1.58 1.15
H -3.19 0.98 0.66
H 0.46 0.39 2.04
H 2.75 -1.09 -2.12

**NC(=O)c1coc([N+](=O)[O-])n1**

1: H12-N1-C2-O3 -1°; N1-C2-C4-C5 -180°; O6-C7-N8-O9 179° | 0.00
2: H12-N1-C2-O3 156°; N1-C2-C4-C5 -28°; O6-C7-N8-O9 179° | 29.69

14
NC(=O)c1coc([N+](=O)[O-])n1 conformer 1, 0.00 kJ/mol
N -2.16 0.35 -1.44
C -1.21 1.22 -1.05
O -1.19 2.41 -1.33
C -0.13 0.62 -0.23
C 0.95 1.24 0.30
O 1.68 0.31 0.98
C 0.98 -0.81 0.80
N 1.51 -2.01 1.43
O 0.86 -3.03 1.27
O 2.55 -1.89 2.04
N -0.10 -0.73 0.11
H -2.93 0.69 -1.99
H -2.11 -0.61 -1.17
H 1.31 2.25 0.29

14
NC(=O)c1coc([N+](=O)[O-])n1 conformer 2, 29.69 kJ/mol
N 2.28 -0.72 -1.46
C 1.62 0.39 -1.01
O 1.99 1.52 -1.23
C 0.35 0.10 -0.30
C -0.49 -0.96 -0.46
O -1.57 -0.76 0.36
C -1.29 0.41 0.95
N -2.27 0.89 1.91
O -2.01 1.95 2.45
O -3.26 0.19 2.08
N -0.20 0.98 0.62
H 2.16 -1.59 -0.97
H 3.19 -0.56 -1.86
H -0.50 -1.84 -1.07

**NC(=O)c1nc(C(F)(F)F)co1**

1: H13-N1-C2-O3 -180°; N1-C2-C4-N5 0°; N5-C6-C7-F8 180° | 0.00
2: H13-N1-C2-O3 -1°; N1-C2-C4-N5 179°; N5-C6-C7-F8 -179° | 15.82

15
NC(=O)c1nc(C(F)(F)F)co1 conformer 1, 0.00 kJ/mol
N -0.51 2.80 0.69
C -1.01 2.11 -0.36
O -1.77 2.55 -1.20
C -0.53 0.70 -0.39
N 0.27 0.12 0.45
C 0.38 -1.16 -0.04
C 1.22 -2.19 0.62
F 1.16 -3.35 -0.04
F 0.83 -2.42 1.88
F 2.51 -1.82 0.68
C -0.36 -1.29 -1.17
O -0.95 -0.09 -1.40
H 0.11 2.36 1.34
H -0.78 3.76 0.80
H -0.56 -2.08 -1.85

15
NC(=O)c1nc(C(F)(F)F)co1 conformer 2, 15.82 kJ/mol
N -1.55 -2.51 1.02
C -1.81 -1.42 0.26
O -2.87 -1.17 -0.25
C -0.64 -0.50 0.10
N -0.59 0.60 -0.57
C 0.71 1.03 -0.39
C 1.22 2.29 -1.01
F 2.51 2.47 -0.70
F 1.11 2.26 -2.34
F 0.54 3.36 -0.58
C 1.39 0.16 0.38
O 0.53 -0.84 0.71
H -2.30 -3.16 1.17
H -0.65 -2.66 1.44
H 2.39 0.10 0.76

**NC(=O)c1nc(C=O)co1**

1: H11-N1-C2-O3 -180°; N1-C2-C4-N5 -1°; N5-C6-C7-O8 180° | 0.00
2: H11-N1-C2-O3 -1°; N1-C2-C4-N5 0°; N5-C6-C7-O8 0° | 6.43
3: H11-N1-C2-O3 0°; N1-C2-C4-N5 -180°; N5-C6-C7-O8 180° | 13.43
4: H11-N1-C2-O3 3°; N1-C2-C4-N5 -180°; N5-C6-C7-O8 1° | 25.83

14
NC(=O)c1nc(C=O)co1 conformer 1, 0.00 kJ/mol
N 1.23 0.53 2.42
C 1.25 1.23 1.27
O 1.84 2.27 1.08
C 0.44 0.59 0.19
N -0.23 -0.52 0.26
C -0.79 -0.66 -1.00
C -1.64 -1.80 -1.36
O -2.14 -1.93 -2.45
C -0.41 0.40 -1.76
O 0.38 1.20 -1.01
H 0.71 -0.33 2.48
H 1.74 0.88 3.20
H -1.79 -2.54 -0.55
H -0.60 0.69 -2.77

14
NC(=O)c1nc(C=O)co1 conformer 2, 6.43 kJ/mol
N -2.28 -1.12 -1.10
C -1.69 0.06 -1.36
O -2.07 0.89 -2.17
C -0.46 0.28 -0.54
N 0.03 -0.52 0.35
C 1.15 0.14 0.82
C 2.06 -0.38 1.85
O 1.92 -1.44 2.40
C 1.26 1.33 0.16
O 0.23 1.43 -0.71
H -3.11 -1.36 -1.60
H -1.89 -1.74 -0.41
H 2.90 0.29 2.10
H 1.95 2.15 0.20

14
NC(=O)c1nc(C=O)co1 conformer 3, 13.43 kJ/mol
N -2.16 1.93 -0.07
C -0.98 1.74 -0.71
O -0.54 2.46 -1.57
C -0.24 0.52 -0.26
N 0.90 0.09 -0.67
C 1.13 -1.05 0.07
C 2.34 -1.87 -0.10
O 2.55 -2.87 0.55
C 0.09 -1.25 0.92
O -0.80 -0.25 0.72
H -2.71 2.73 -0.33
H -2.49 1.31 0.64
H 3.05 -1.50 -0.85
H -0.15 -1.99 1.65

14
NC(=O)c1nc(C=O)co1 conformer 4, 25.83 kJ/mol
N 0.69 -1.40 2.44
C -0.16 -0.41 2.08
O -0.91 0.16 2.84
C -0.10 -0.06 0.63
N -0.78 0.84 0.01
C -0.35 0.74 -1.31
C -0.84 1.58 -2.41
O -1.67 2.44 -2.30
C 0.60 -0.23 -1.39
O 0.77 -0.76 -0.16
H 0.68 -1.71 3.40
H 1.26 -1.88 1.77
H -0.38 1.35 -3.39
H 1.19 -0.64 -2.19